## Bond lengths and angles (computed, gas phase, atoms numbered as in the SMILES, hydrogens last)

### CCO[C@@]1(C(=O)[C@@H]2C[C@H]2N)CSCS[C@H]1CCO

{"bond": "C1-C2", "length_angstrom": 1.508}
{"bond": "C2-O3", "length_angstrom": 1.424}
{"bond": "O3-C4", "length_angstrom": 1.395}
{"bond": "C4-C5", "length_angstrom": 1.551}
{"bond": "C5=O6", "length_angstrom": 1.214}
{"bond": "C5-C7", "length_angstrom": 1.480}
{"bond": "C7-C8", "length_angstrom": 1.512}
{"bond": "C8-C9", "length_angstrom": 1.482}
{"bond": "C9-N10", "length_angstrom": 1.432}
{"bond": "C4-C11", "length_angstrom": 1.543}
{"bond": "C11-S12", "length_angstrom": 1.802}
{"bond": "S12-C13", "length_angstrom": 1.799}
{"bond": "C13-S14", "length_angstrom": 1.797}
{"bond": "S14-C15", "length_angstrom": 1.816}
{"bond": "C15-C16", "length_angstrom": 1.529}
{"bond": "C16-C17", "length_angstrom": 1.513}
{"bond": "C17-O18", "length_angstrom": 1.430}
{"bond": "C15-C4", "length_angstrom": 1.545}
{"bond": "C9-C7", "length_angstrom": 1.523}
{"bond": "C1-H19", "length_angstrom": 1.088}
{"bond": "C1-H20", "length_angstrom": 1.089}
{"bond": "C1-H21", "length_angstrom": 1.089}
{"bond": "C2-H22", "length_angstrom": 1.094}
{"bond": "C2-H23", "length_angstrom": 1.091}
{"bond": "C7-H24", "length_angstrom": 1.078}
{"bond": "C8-H25", "length_angstrom": 1.079}
{"bond": "C8-H26", "length_angstrom": 1.079}
{"bond": "C9-H27", "length_angstrom": 1.086}
{"bond": "N10-H28", "length_angstrom": 1.011}
{"bond": "N10-H29", "length_angstrom": 1.013}
{"bond": "C11-H30", "length_angstrom": 1.090}
{"bond": "C11-H31", "length_angstrom": 1.090}
{"bond": "C13-H32", "length_angstrom": 1.088}
{"bond": "C13-H33", "length_angstrom": 1.091}
{"bond": "C15-H34", "length_angstrom": 1.091}
{"bond": "C16-H35", "length_angstrom": 1.091}
{"bond": "C16-H36", "length_angstrom": 1.092}
{"bond": "C17-H37", "length_angstrom": 1.092}
{"bond": "C17-H38", "length_angstrom": 1.091}
{"bond": "O18-H39", "length_angstrom": 0.958}

{"angle": "C1-C2-O3", "value_degrees": 106.9}
{"angle": "C2-O3-C4", "value_degrees": 117.2}
{"angle": "O3-C4-C5", "value_degrees": 110.5}
{"angle": "O3-C4-C11", "value_degrees": 114.0}
{"angle": "O3-C4-C15", "value_degrees": 106.4}
{"angle": "C5-C4-C11", "value_degrees": 106.8}
{"angle": "C5-C4-C15", "value_degrees": 107.0}
{"angle": "C11-C4-C15", "value_degrees": 111.9}
{"angle": "C4-C5-O6", "value_degrees": 120.7}
{"angle": "C4-C5-C7", "value_degrees": 117.8}
{"angle": "O6-C5-C7", "value_degrees": 121.4}
{"angle": "C5-C7-C8", "value_degrees": 118.6}
{"angle": "C5-C7-C9", "value_degrees": 115.1}
{"angle": "C8-C7-C9", "value_degrees": 58.5}

### CCO[C@@]1(C(=O)[C@H]2C[C@@H]2N)CSCS[C@H]1CCO

{"bond": "C1-C2", "length_angstrom": 1.509}
{"bond": "C2-O3", "length_angstrom": 1.425}
{"bond": "O3-C4", "length_angstrom": 1.426}
{"bond": "C4-C5", "length_angstrom": 1.555}
{"bond": "C5=O6", "length_angstrom": 1.216}
{"bond": "C5-C7", "length_angstrom": 1.470}
{"bond": "C7-C8", "length_angstrom": 1.516}
{"bond": "C8-C9", "length_angstrom": 1.475}
{"bond": "C9-N10", "length_angstrom": 1.425}
{"bond": "C4-C11", "length_angstrom": 1.525}
{"bond": "C11-S12", "length_angstrom": 1.802}
{"bond": "S12-C13", "length_angstrom": 1.797}
{"bond": "C13-S14", "length_angstrom": 1.801}
{"bond": "S14-C15", "length_angstrom": 1.819}
{"bond": "C15-C16", "length_angstrom": 1.530}
{"bond": "C16-C17", "length_angstrom": 1.512}
{"bond": "C17-O18", "length_angstrom": 1.426}
{"bond": "C15-C4", "length_angstrom": 1.542}
{"bond": "C9-C7", "length_angstrom": 1.541}
{"bond": "C1-H19", "length_angstrom": 1.088}
{"bond": "C1-H20", "length_angstrom": 1.089}
{"bond": "C1-H21", "length_angstrom": 1.088}
{"bond": "C2-H22", "length_angstrom": 1.094}
{"bond": "C2-H23", "length_angstrom": 1.094}
{"bond": "C7-H24", "length_angstrom": 1.078}
{"bond": "C8-H25", "length_angstrom": 1.081}
{"bond": "C8-H26", "length_angstrom": 1.079}
{"bond": "C9-H27", "length_angstrom": 1.081}
{"bond": "N10-H28", "length_angstrom": 1.010}
{"bond": "N10-H29", "length_angstrom": 1.012}
{"bond": "C11-H30", "length_angstrom": 1.087}
{"bond": "C11-H31", "length_angstrom": 1.089}
{"bond": "C13-H32", "length_angstrom": 1.089}
{"bond": "C13-H33", "length_angstrom": 1.088}
{"bond": "C15-H34", "length_angstrom": 1.090}
{"bond": "C16-H35", "length_angstrom": 1.091}
{"bond": "C16-H36", "length_angstrom": 1.091}
{"bond": "C17-H37", "length_angstrom": 1.092}
{"bond": "C17-H38", "length_angstrom": 1.093}
{"bond": "O18-H39", "length_angstrom": 0.958}

{"angle": "C1-C2-O3", "value_degrees": 107.0}
{"angle": "C2-O3-C4", "value_degrees": 116.3}
{"angle": "O3-C4-C5", "value_degrees": 107.2}
{"angle": "O3-C4-C11", "value_degrees": 102.9}
{"angle": "O3-C4-C15", "value_degrees": 109.9}
{"angle": "C5-C4-C11", "value_degrees": 108.5}
{"angle": "C5-C4-C15", "value_degrees": 114.9}
{"angle": "C11-C4-C15", "value_degrees": 112.6}
{"angle": "C4-C5-O6", "value_degrees": 117.8}
{"angle": "C4-C5-C7", "value_degrees": 121.2}
{"angle": "O6-C5-C7", "value_degrees": 121.0}
{"angle": "C5-C7-C8", "value_degrees": 117.7}
{"angle": "C5-C7-C9", "value_degrees": 114.6}
{"angle": "C8-C7-C9", "value_degrees": 57.7}

### CCO[C@@]1(C(=O)Nc2ccncc2)CSC[C@@H]1S(N)(=O)=O

{"bond": "C1-C2", "length_angstrom": 1.508}
{"bond": "C2-O3", "length_angstrom": 1.428}
{"bond": "O3-C4", "length_angstrom": 1.421}
{"bond": "C4-C5", "length_angstrom": 1.548}
{"bond": "C5=O6", "length_angstrom": 1.220}
{"bond": "C5-N7", "length_angstrom": 1.352}
{"bond": "N7-C8", "length_angstrom": 1.398}
{"bond": "C8:C9", "length_angstrom": 1.392}
{"bond": "C9:C10", "length_angstrom": 1.391}
{"bond": "C10:N11", "length_angstrom": 1.334}
{"bond": "N11:C12", "length_angstrom": 1.336}
{"bond": "C12:C13", "length_angstrom": 1.385}
{"bond": "C4-C14", "length_angstrom": 1.527}
{"bond": "C14-S15", "length_angstrom": 1.800}
{"bond": "S15-C16", "length_angstrom": 1.816}
{"bond": "C16-C17", "length_angstrom": 1.541}
{"bond": "C17-S18", "length_angstrom": 1.788}
{"bond": "S18-N19", "length_angstrom": 1.635}
{"bond": "S18=O20", "length_angstrom": 1.428}
{"bond": "S18=O21", "length_angstrom": 1.429}
{"bond": "C17-C4", "length_angstrom": 1.553}
{"bond": "C13:C8", "length_angstrom": 1.395}
{"bond": "C1-H22", "length_angstrom": 1.089}
{"bond": "C1-H23", "length_angstrom": 1.088}
{"bond": "C1-H24", "length_angstrom": 1.089}
{"bond": "C2-H25", "length_angstrom": 1.095}
{"bond": "C2-H26", "length_angstrom": 1.091}
{"bond": "N7-H27", "length_angstrom": 1.008}
{"bond": "C9-H28", "length_angstrom": 1.076}
{"bond": "C10-H29", "length_angstrom": 1.082}
{"bond": "C12-H30", "length_angstrom": 1.082}
{"bond": "C13-H31", "length_angstrom": 1.082}
{"bond": "C14-H32", "length_angstrom": 1.087}
{"bond": "C14-H33", "length_angstrom": 1.087}
{"bond": "C16-H34", "length_angstrom": 1.087}
{"bond": "C16-H35", "length_angstrom": 1.086}
{"bond": "C17-H36", "length_angstrom": 1.090}
{"bond": "N19-H37", "length_angstrom": 1.014}
{"bond": "N19-H38", "length_angstrom": 1.010}

{"angle": "C1-C2-O3", "value_degrees": 107.2}
{"angle": "C2-O3-C4", "value_degrees": 116.2}
{"angle": "O3-C4-C5", "value_degrees": 110.1}
{"angle": "O3-C4-C14", "value_degrees": 113.9}
{"angle": "O3-C4-C17", "value_degrees": 102.6}
{"angle": "C5-C4-C14", "value_degrees": 109.8}
{"angle": "C5-C4-C17", "value_degrees": 114.6}
{"angle": "C14-C4-C17", "value_degrees": 105.7}
{"angle": "C4-C5-O6", "value_degrees": 121.3}
{"angle": "C4-C5-N7", "value_degrees": 113.3}
{"angle": "O6-C5-N7", "value_degrees": 125.5}
{"angle": "C5-N7-C8", "value_degrees": 128.3}
{"angle": "N7-C8-C9", "value_degrees": 124.2}
{"angle": "N7-C8-C13", "value_degrees": 117.6}

### CCO[C@@]1(C(=O)Nc2ccncc2)CSC[C@H]1S(N)(=O)=O

{"bond": "C1-C2", "length_angstrom": 1.508}
{"bond": "C2-O3", "length_angstrom": 1.427}
{"bond": "O3-C4", "length_angstrom": 1.410}
{"bond": "C4-C5", "length_angstrom": 1.540}
{"bond": "C5=O6", "length_angstrom": 1.213}
{"bond": "C5-N7", "length_angstrom": 1.365}
{"bond": "N7-C8", "length_angstrom": 1.396}
{"bond": "C8:C9", "length_angstrom": 1.396}
{"bond": "C9:C10", "length_angstrom": 1.386}
{"bond": "C10:N11", "length_angstrom": 1.336}
{"bond": "N11:C12", "length_angstrom": 1.335}
{"bond": "C12:C13", "length_angstrom": 1.391}
{"bond": "C4-C14", "length_angstrom": 1.525}
{"bond": "C14-S15", "length_angstrom": 1.821}
{"bond": "S15-C16", "length_angstrom": 1.826}
{"bond": "C16-C17", "length_angstrom": 1.522}
{"bond": "C17-S18", "length_angstrom": 1.795}
{"bond": "S18-N19", "length_angstrom": 1.639}
{"bond": "S18=O20", "length_angstrom": 1.429}
{"bond": "S18=O21", "length_angstrom": 1.427}
{"bond": "C17-C4", "length_angstrom": 1.542}
{"bond": "C13:C8", "length_angstrom": 1.393}
{"bond": "C1-H22", "length_angstrom": 1.088}
{"bond": "C1-H23", "length_angstrom": 1.089}
{"bond": "C1-H24", "length_angstrom": 1.089}
{"bond": "C2-H25", "length_angstrom": 1.092}
{"bond": "C2-H26", "length_angstrom": 1.095}
{"bond": "N7-H27", "length_angstrom": 1.012}
{"bond": "C9-H28", "length_angstrom": 1.082}
{"bond": "C10-H29", "length_angstrom": 1.082}
{"bond": "C12-H30", "length_angstrom": 1.082}
{"bond": "C13-H31", "length_angstrom": 1.076}
{"bond": "C14-H32", "length_angstrom": 1.086}
{"bond": "C14-H33", "length_angstrom": 1.086}
{"bond": "C16-H34", "length_angstrom": 1.087}
{"bond": "C16-H35", "length_angstrom": 1.085}
{"bond": "C17-H36", "length_angstrom": 1.091}
{"bond": "N19-H37", "length_angstrom": 1.010}
{"bond": "N19-H38", "length_angstrom": 1.009}

{"angle": "C1-C2-O3", "value_degrees": 107.2}
{"angle": "C2-O3-C4", "value_degrees": 115.9}
{"angle": "O3-C4-C5", "value_degrees": 111.3}
{"angle": "O3-C4-C14", "value_degrees": 113.6}
{"angle": "O3-C4-C17", "value_degrees": 106.5}
{"angle": "C5-C4-C14", "value_degrees": 111.7}
{"angle": "C5-C4-C17", "value_degrees": 111.1}
{"angle": "C14-C4-C17", "value_degrees": 102.1}
{"angle": "C4-C5-O6", "value_degrees": 122.2}
{"angle": "C4-C5-N7", "value_degrees": 111.9}
{"angle": "O6-C5-N7", "value_degrees": 125.9}
{"angle": "C5-N7-C8", "value_degrees": 127.1}
{"angle": "N7-C8-C9", "value_degrees": 117.7}
{"angle": "N7-C8-C13", "value_degrees": 124.0}

### CCO[C@@]1(C(=O)Nc2nnc[nH]2)[C@@H](C)COCC[C@@]1(C)CO

{"bond": "C1-C2", "length_angstrom": 1.510}
{"bond": "C2-O3", "length_angstrom": 1.427}
{"bond": "O3-C4", "length_angstrom": 1.411}
{"bond": "C4-C5", "length_angstrom": 1.547}
{"bond": "C5=O6", "length_angstrom": 1.222}
{"bond": "C5-N7", "length_angstrom": 1.363}
{"bond": "N7-C8", "length_angstrom": 1.384}
{"bond": "C8:N9", "length_angstrom": 1.305}
{"bond": "N9:N10", "length_angstrom": 1.386}
{"bond": "N10:C11", "length_angstrom": 1.303}
{"bond": "C11:N12", "length_angstrom": 1.366}
{"bond": "C4-C13", "length_angstrom": 1.550}
{"bond": "C13-C14", "length_angstrom": 1.532}
{"bond": "C13-C15", "length_angstrom": 1.529}
{"bond": "C15-O16", "length_angstrom": 1.409}
{"bond": "O16-C17", "length_angstrom": 1.419}
{"bond": "C17-C18", "length_angstrom": 1.520}
{"bond": "C18-C19", "length_angstrom": 1.542}
{"bond": "C19-C20", "length_angstrom": 1.531}
{"bond": "C19-C21", "length_angstrom": 1.537}
{"bond": "C21-O22", "length_angstrom": 1.425}
{"bond": "C19-C4", "length_angstrom": 1.582}
{"bond": "N12:C8", "length_angstrom": 1.353}
{"bond": "C1-H23", "length_angstrom": 1.089}
{"bond": "C1-H24", "length_angstrom": 1.088}
{"bond": "C1-H25", "length_angstrom": 1.090}
{"bond": "C2-H26", "length_angstrom": 1.093}
{"bond": "C2-H27", "length_angstrom": 1.087}
{"bond": "N7-H28", "length_angstrom": 1.005}
{"bond": "C11-H29", "length_angstrom": 1.075}
{"bond": "N12-H30", "length_angstrom": 1.008}
{"bond": "C13-H31", "length_angstrom": 1.092}
{"bond": "C14-H32", "length_angstrom": 1.089}
{"bond": "C14-H33", "length_angstrom": 1.087}
{"bond": "C14-H34", "length_angstrom": 1.089}
{"bond": "C15-H35", "length_angstrom": 1.091}
{"bond": "C15-H36", "length_angstrom": 1.094}
{"bond": "C17-H37", "length_angstrom": 1.089}
{"bond": "C17-H38", "length_angstrom": 1.095}
{"bond": "C18-H39", "length_angstrom": 1.091}
{"bond": "C18-H40", "length_angstrom": 1.087}
{"bond": "C20-H41", "length_angstrom": 1.090}
{"bond": "C20-H42", "length_angstrom": 1.088}
{"bond": "C20-H43", "length_angstrom": 1.088}
{"bond": "C21-H44", "length_angstrom": 1.090}
{"bond": "C21-H45", "length_angstrom": 1.093}
{"bond": "O22-H46", "length_angstrom": 0.958}

{"angle": "C1-C2-O3", "value_degrees": 107.3}
{"angle": "C2-O3-C4", "value_degrees": 121.7}
{"angle": "O3-C4-C5", "value_degrees": 108.4}
{"angle": "O3-C4-C13", "value_degrees": 112.9}
{"angle": "O3-C4-C19", "value_degrees": 103.2}
{"angle": "C5-C4-C13", "value_degrees": 110.2}
{"angle": "C5-C4-C19", "value_degrees": 108.9}
{"angle": "C13-C4-C19", "value_degrees": 112.9}
{"angle": "C4-C5-O6", "value_degrees": 122.5}
{"angle": "C4-C5-N7", "value_degrees": 116.2}
{"angle": "O6-C5-N7", "value_degrees": 121.3}
{"angle": "C5-N7-C8", "value_degrees": 124.7}
{"angle": "N7-C8-N9", "value_degrees": 123.6}
{"angle": "N7-C8-N12", "value_degrees": 124.5}